## Calculated reaction enthalpies from bond strengths (gas phase, 298.15 K, bond dissociation enthalpies in kcal/mol, ±0.6 kcal/mol)

CCc1ccc2c(NC(C)=O)c[nH]c2c1 + [H][H] → C + CCc1ccc2c(NC=O)c[nH]c2c1; broken C-C in CCc1ccc2c(NC(C)=O)c[nH]c2c1 89.0, H-H in [H][H] 104.1; formed C-H in C 104.7, C-H in CCc1ccc2c(NC=O)c[nH]c2c1 94.9; ΔH 193.1 - 199.6 = -6.5 kcal/mol